## Geometry of CON[C@H]1CCO[C@H](/C=C/OCC(=O)OC)[C@H]1S, C11H19NO5S (calculated, isolated molecules, Å, at the energy minimum)

37
CON[C@H]1CCO[C@H](/C=C/OCC(=O)OC)[C@H]1S C11H19NO5S
O 5.4521 -1.6008 0.6681
H -2.1506 -1.8246 0.0496
H 6.5147 -3.2312 1.3913
C -0.6207 0.5409 -0.1460
H -2.7148 0.1646 -2.8919
C 4.4306 -1.6419 1.5389
S -1.4757 -1.9390 -1.1027
H -2.3422 2.4512 0.2169
O 4.4940 -2.1087 2.6401
C -4.7779 0.9756 0.7069
O 2.1745 -0.9953 1.8323
H 0.2653 -0.4912 2.1736
H 7.3882 -2.0658 0.3576
H 6.9975 -1.6613 2.0529
H 1.4672 0.0344 -0.6194
H 2.9455 -1.6074 0.0152
H -0.5216 -0.0953 -2.1715
H -5.6795 0.3904 0.5245
C 0.7316 0.0040 0.1729
H 3.4711 -0.0092 0.5591
H -1.2850 0.4251 0.7159
H -1.7260 2.2870 -2.7601
C 3.2161 -1.0177 0.8961
C -1.2557 -0.1571 -1.3629
C -2.5483 0.5218 -1.8721
C 6.6667 -2.1807 1.1577
O -0.4581 1.9261 -0.4386
H -1.4661 3.6332 -0.7718
O -3.6307 0.3054 0.2177
H -4.8862 1.9538 0.2371
H -4.6250 1.0909 1.7778
H -3.3351 2.5106 -2.0706
C -2.3652 2.0380 -1.9111
C 1.0074 -0.4725 1.3878
C -1.6997 2.5766 -0.6585
N -3.7864 0.1395 -1.2029
H -3.8720 -0.8694 -1.3100

Rotational constants (GHz): 0.856, 0.134, 0.131